**Heats of reaction (calculated, gas phase, 298.15 K, from a machine-learned potential, ±3 kJ/mol)**

reaction: type, heat of reaction (kJ/mol), ΔG (kJ/mol)
- CC1CCCC1 + CF = FCC1CCCC1 + C: reverse of the exchange of groups with methane, -25, -20
- Fc1ccc(C2CCC(Br)C2)cc1Cl + Cl = Fc1ccc(C2CCC(Br)C2)cc1 + ClCl: reverse of the chlorination of the aromatic ring, 113, 110